Enthalpies of isomers of C13H12O2 (calculated, isolated molecules, 298.15 K, ±1 kJ/mol)

isomer: ΔH relative to the lowest isomer listed (kJ/mol)
O[C@@H](/C=C\c1ccccc1)c1ccco1: 5.4
O[C@@H](/C=C/c1ccccc1)c1ccco1: 0.0